# Calculated conformers of C[P@@H]C[SiH3] (gas phase, atoms numbered as in the SMILES, hydrogens last, ±0.1 kcal/mol)

conformer: shape; relative energy (kcal/mol)
- 1: C1-P2-C3-Si4 167°; 0.00
- 2: C1-P2-C3-Si4 76°; 0.09